## Bond strengths (calculated, gas phase, 298.15 K, machine-learned potential, ±0.5 kcal/mol)

### CC(=O)C=CCC1CC1

bond: radicals formed | bond dissociation enthalpy (kcal/mol)
- C-H: CC(=O)[C]=CCC1CC1 + [H] | 109.8
- C-H: CC(=O)C=CCC1[CH]C1 + [H] | 108.9
- C-H: CC(=O)C=[C]CC1CC1 + [H] | 107.3
- C-H: CC(=O)C=CC[C]1CC1 + [H] | 106.8
- C-C: [CH]=CC(C)=O + [CH2]C1CC1 | 98.6
- C-C: C[C]=O + [CH]=CCC1CC1 | 96.8
- C-H: [CH2]C(=O)C=CCC1CC1 + [H] | 96.1
- C-C: [CH3] + O=[C]C=CCC1CC1 | 83.8
- C-C: [CH2]C=CC(C)=O + [CH]1CC1 | 81.6
- C-H: CC(=O)C=C[CH]C1CC1 + [H] | 80.5

### CP(C)C(=O)CC(=O)C1CCC1

- C-H: CP(C)C(=O)CC(=O)C1[CH]CC1 + [H] | 100.2
- C-H: CP(C)C(=O)CC(=O)C1C[CH]C1 + [H] | 100.2
- C-H: [CH2]P(C)C(=O)CC(=O)C1CCC1 + [H] | 97.2
- C-H: CP(C)C(=O)[CH]C(=O)C1CCC1 + [H] | 92.1
- C-H: CP(C)C(=O)CC(=O)[C]1CCC1 + [H] | 89.9
- C-C: CP(C)C(=O)C[C]=O + [CH]1CCC1 | 87.3
- C-C: [CH2]C(=O)P(C)C + O=[C]C1CCC1 | 77.9
- C-P: [CH3] + C[P]C(=O)CC(=O)C1CCC1 | 74.1
- C-C: CP(C)[C]=O + [CH2]C(=O)C1CCC1 | 71.4
- C-P: C[P]C + O=[C]CC(=O)C1CCC1 | 65.7

### CC(C)(C)COCC(F)(F)F

- C-F: CC(C)(C)COC[C](F)F + [F] | 127.1
- C-H: [CH2]C(C)(C)COCC(F)(F)F + [H] | 102.5
- C-H: CC(C)(C)[CH]OCC(F)(F)F + [H] | 96.9
- C-H: CC(C)(C)CO[CH]C(F)(F)F + [H] | 95.7
- C-C: [CH2]OCC(C)(C)C + F[C](F)F | 94.7
- C-C: [CH3] + C[C](C)COCC(F)(F)F | 88.6
- C-O: [CH2]C(C)(C)C + [O]CC(F)(F)F | 88.3
- C-C: C[C](C)C + [CH2]OCC(F)(F)F | 86.2
- C-O: CC(C)(C)C[O] + [CH2]C(F)(F)F | 84.9

### N#Cc1nc(C(F)(F)F)co1

- C-C: [C]#N + FC(F)(F)c1co[c]n1 | 132.5
- C-H: N#Cc1nc(C(F)(F)F)[c]o1 + [H] | 123.6
- C-F: N#Cc1nc([C](F)F)co1 + [F] | 120.8
- C-C: N#Cc1n[c]co1 + F[C](F)F | 113.8

### NC(=O)N1CCC(C(=O)O)CC1=O

- N-H: [NH]C(=O)N1CCC(C(=O)O)CC1=O + [H] | 113.8
- O-H: NC(=O)N1CCC(C([O])=O)CC1=O + [H] | 110.5
- C-O: NC(=O)N1CCC([C]=O)CC1=O + [OH] | 109.9
- C-N: [NH2] + O=[C]N1CCC(C(=O)O)CC1=O | 103.7
- C-N: N[C]=O + O=C1CC(C(=O)O)CC[N]1 | 100.3
- C-H: NC(=O)N1C[CH]C(C(=O)O)CC1=O + [H] | 98.9
- C-H: NC(=O)N1[CH]CC(C(=O)O)CC1=O + [H] | 93.8
- C-H: NC(=O)N1CCC(C(=O)O)[CH]C1=O + [H] | 93.4
- C-H: NC(=O)N1CC[C](C(=O)O)CC1=O + [H] | 89.4
- C-C: NC(=O)N1CC[CH]CC1=O + O=[C]O | 89.0

### CC(=O)OCC=CBr

- C-H: CC(=O)OC[C]=CBr + [H] | 108.6
- C-H: CC(=O)OCC=[C]Br + [H] | 108.6
- C-O: C[C]=O + [O]CC=CBr | 99.5
- C-C: [CH2]OC(C)=O + [CH]=CBr | 98.6
- C-H: [CH2]C(=O)OCC=CBr + [H] | 98.6
- C-C: [CH3] + O=[C]OCC=CBr | 94.5
- C-H: CC(=O)O[CH]C=CBr + [H] | 82.7
- C-Br: [CH]=CCOC(C)=O + [Br] | 80.3
- C-O: CC([O])=O + [CH2]C=CBr | 71.8

### CC(=O)C1CC(F)OC1=O

- C-F: CC(=O)C1C[CH]OC1=O + [F] | 118.1
- C-H: CC(=O)C1C[C](F)OC1=O + [H] | 102.8
- C-H: CC(=O)C1[CH]C(F)OC1=O + [H] | 102.4
- C-H: [CH2]C(=O)C1CC(F)OC1=O + [H] | 96.4
- C-H: CC(=O)[C]1CC(F)OC1=O + [H] | 90.4
- C-C: [CH3] + O=[C]C1CC(F)OC1=O | 89.0
- C-C: C[C]=O + O=C1[CH]CC(F)O1 | 78.6

### CCc1cc(OC(C)=O)nc(N)n1

- C-H: CCc1[c]c(OC(C)=O)nc(N)n1 + [H] | 115.6
- C-N: CCc1cc(OC(C)=O)n[c]n1 + [NH2] | 111.4
- N-H: CCc1cc(OC(C)=O)nc([NH])n1 + [H] | 103.9
- C-H: [CH2]Cc1cc(OC(C)=O)nc(N)n1 + [H] | 102.1
- C-C: [CH2]C + CC(=O)Oc1c[c]nc(N)n1 | 100.1
- C-H: [CH2]C(=O)Oc1cc(CC)nc(N)n1 + [H] | 98.6
- C-O: CCc1c[c]nc(N)n1 + CC([O])=O | 98.2
- C-C: CCc1cc(O[C]=O)nc(N)n1 + [CH3] | 91.6
- C-H: C[CH]c1cc(OC(C)=O)nc(N)n1 + [H] | 88.8
- C-O: CCc1cc([O])nc(N)n1 + C[C]=O | 82.7
- C-C: [CH3] + [CH2]c1cc(OC(C)=O)nc(N)n1 | 80.6